Electron affinities of radicals, computed (gas phase, 298.15 K, ±0.8 kcal/mol):

radical	anion	electron affinity (kcal/mol)
CC(=O)C1C(Br)C1C[O]	CC(=O)C1C(Br)C1C[O-]	57.3
[CH2]C(=O)C12CSCOC1CCC(CNc1cnncc1Cl)C2	[CH2-]C(=O)C12CSCOC1CCC(CNc1cnncc1Cl)C2	58.3
[CH2]C(=O)C1C(Br)C1CO	[CH2-]C(=O)C1C(Br)C1CO	59.9
CC(=O)[C]1C(CCO)C1NC(=O)c1cnncc1Nc1csnn1	CC(=O)[C-]1C(CCO)C1NC(=O)c1cnncc1Nc1csnn1	64.7
CC(=O)C12CSCOC1CCC(C[N]c1cnncc1Cl)C2	CC(=O)C12CSCOC1CCC(C[N-]c1cnncc1Cl)C2	68.5
[CH2]C(=O)C1C(CCO)C1NC(=O)c1cnncc1Nc1csnn1	[CH2-]C(=O)C1C(CCO)C1NC(=O)c1cnncc1Nc1csnn1	72.7
CC(=O)C1C(CCO)C1NC(=O)c1cnncc1[N]c1csnn1	CC(=O)C1C(CCO)C1NC(=O)c1cnncc1[N-]c1csnn1	83.7
CC(=O)C1C(CCO)C1[N]C(=O)c1cnncc1Nc1csnn1	CC(=O)C1C(CCO)C1[N-]C(=O)c1cnncc1Nc1csnn1	96.3